Computed conformers (isolated molecules, atoms numbered as in the SMILES, hydrogens last, ±0.1 kcal/mol)

CS(=O)(=O)c1ccc(C(=O)N[C@@H]2CC[C@@H]3CCCNC[C@H]3C2)cc1

conformer,shape,energy above the lowest (kcal/mol)
1,C1-S2-C5-C6 -92°; C7-C8-C9-O10 152°; C8-C9-N11-C12 -180°; C9-N11-C12-C13 -80°; N11 on C12 axial; C16 on C15 equatorial; C20 on C21 equatorial,0.00
2,C1-S2-C5-C6 92°; C7-C8-C9-O10 -148°; C8-C9-N11-C12 180°; C9-N11-C12-C13 -132°; N11 on C12 axial; C16 on C15 equatorial; C20 on C21 equatorial,0.55
3,C1-S2-C5-C6 86°; C7-C8-C9-O10 -27°; C8-C9-N11-C12 -175°; C9-N11-C12-C13 -160°,5.02
4,C1-S2-C5-C6 87°; C7-C8-C9-O10 21°; C8-C9-N11-C12 177°; C9-N11-C12-C13 -160°,5.27
5,C1-S2-C5-C6 84°; C7-C8-C9-O10 -28°; C8-C9-N11-C12 -180°; C9-N11-C12-C13 -83°,5.48

CS(=O)(=O)c1ccc(C(=O)N[C@@H]2CC[C@H]3CCCNC[C@@H]3C2)cc1

conformer,shape,energy above the lowest (kcal/mol)
1,C1-S2-C5-C6 -92°; C7-C8-C9-O10 154°; C8-C9-N11-C12 -178°; C9-N11-C12-C13 -82°; N11 on C12 equatorial; C16 on C15 equatorial; C20 on C21 equatorial,0.00
2,C1-S2-C5-C6 -94°; C7-C8-C9-O10 152°; C8-C9-N11-C12 -177°; C9-N11-C12-C13 -82°; N11 on C12 equatorial; C16 on C15 equatorial; C20 on C21 equatorial,1.34
3,C1-S2-C5-C6 -93°; C7-C8-C9-O10 152°; C8-C9-N11-C12 -180°; C9-N11-C12-C13 -84°; N11 on C12 equatorial; C16 on C15 equatorial; C20 on C21 equatorial,2.18
4,C1-S2-C5-C6 89°; C7-C8-C9-O10 -25°; C8-C9-N11-C12 -177°; C9-N11-C12-C13 -158°; N11 on C12 equatorial; C16 on C15 equatorial; C20 on C21 equatorial,2.88
5,C1-S2-C5-C6 85°; C7-C8-C9-O10 -29°; C8-C9-N11-C12 -178°; C9-N11-C12-C13 61°; N11 on C12 equatorial; C16 on C15 equatorial; C20 on C21 equatorial,3.01

CS(=O)(=O)c1ccc(C(=O)N[C@@H]2CC[C@H]3CCCNC[C@H]3C2)cc1

conformer,shape,energy above the lowest (kcal/mol)
1,C1-S2-C5-C6 94°; C7-C8-C9-O10 -152°; C8-C9-N11-C12 -180°; C9-N11-C12-C13 -155°; N11 on C12 equatorial; C16 on C15 equatorial; C20 on C21 axial,0.00
2,C1-S2-C5-C6 -88°; C7-C8-C9-O10 -23°; C8-C9-N11-C12 -179°; C9-N11-C12-C13 -78°; N11 on C12 axial; C16 on C15 axial; C20 on C21 equatorial,0.19
3,C1-S2-C5-C6 -85°; C7-C8-C9-O10 27°; C8-C9-N11-C12 -179°; C9-N11-C12-C13 -151°; N11 on C12 equatorial; C16 on C15 equatorial; C20 on C21 axial,0.86
4,C1-S2-C5-C6 -88°; C7-C8-C9-O10 28°; C8-C9-N11-C12 179°; C9-N11-C12-C13 -158°,0.95
5,C1-S2-C5-C6 85°; C7-C8-C9-O10 -27°; C8-C9-N11-C12 -178°; C9-N11-C12-C13 -85°; N11 on C12 equatorial; C16 on C15 equatorial; C20 on C21 axial,1.66

CS(=O)(=O)c1ccc(/C=C/c2cn[nH]c2)nn1

conformer,shape,energy above the lowest (kcal/mol)
1,C1-S2-C5-C6 -140°; C7-C8-C9-C10 176°; C9-C10-C11-C12 -2°,0.00
2,C1-S2-C5-C6 139°; C7-C8-C9-C10 -5°; C9-C10-C11-C12 -2°,0.67
3,C1-S2-C5-C6 142°; C7-C8-C9-C10 -177°; C9-C10-C11-C12 -174°,0.79
4,C1-S2-C5-C6 -138°; C7-C8-C9-C10 4°; C9-C10-C11-C12 -177°,0.85

CS(=O)(=O)c1ccc(/C=N\O)cc1O

conformer,shape,energy above the lowest (kcal/mol)
1,C1-S2-C5-C6 91°; C7-C8-C9-N10 -3°; C9-N10-O11-H21 -180°; C12-C13-O14-H23 167°; hydrogen bond O14-H···O4 1.81 Å,0.00
2,C1-S2-C5-C6 120°; C7-C8-C9-N10 -180°; C9-N10-O11-H21 -180°; C12-C13-O14-H23 4°,5.53
3,C1-S2-C5-C6 120°; C7-C8-C9-N10 2°; C9-N10-O11-H21 179°; C12-C13-O14-H23 5°,6.47

CS(=O)(=O)c1ccc(/C=N/O)cn1

conformer,shape,energy above the lowest (kcal/mol)
1,C1-S2-C5-C6 136°; C7-C8-C9-N10 0°; C9-N10-O11-H20 -180°,0.00
2,C1-S2-C5-C6 -136°; C7-C8-C9-N10 180°; C9-N10-O11-H20 -180°,0.39
3,C1-S2-C5-C6 180°; C7-C8-C9-N10 -180°; C9-N10-O11-H20 -180°,1.23